# Computed geometry of CN(C)C(=O)[C@]12COCN[C@@]1(OC(F)(F)F)C[C@@H](Cl)C2, C11H16ClF3N2O3 (isolated molecules, Å, at the energy minimum)

Rotational constants (GHz): 0.357, 0.303, 0.244

36
C11H16ClF3N2O3
C 2.57 -0.79 0.58
N 1.43 -1.66 0.81
C 1.68 -2.68 1.82
C 0.11 -1.42 0.54
O -0.76 -2.01 1.17
C -0.34 -0.52 -0.63
C 0.59 -0.54 -1.85
O 0.18 0.39 -2.84
C 0.13 1.68 -2.29
N -0.89 1.73 -1.27
C -0.67 0.91 -0.13
O 0.49 1.36 0.67
C 0.37 2.40 1.50
F -0.22 2.09 2.65
F 1.58 2.86 1.78
F -0.33 3.42 0.97
C -1.94 0.76 0.68
C -2.73 -0.33 -0.07
Cl -4.15 0.35 -0.93
C -1.75 -0.98 -1.05
H 3.31 -1.29 -0.04
H 3.02 -0.55 1.54
H 2.27 0.15 0.13
H 1.57 -2.27 2.83
H 0.97 -3.49 1.71
H 2.70 -3.04 1.69
H 0.54 -1.52 -2.32
H 1.63 -0.34 -1.60
H 1.12 1.94 -1.89
H -0.14 2.37 -3.08
H -1.25 2.64 -1.06
H -1.70 0.39 1.67
H -2.49 1.69 0.77
H -3.13 -1.05 0.62
H -1.83 -2.06 -1.04
H -1.94 -0.61 -2.06